Electron affinities of radicals (computed, gas phase, 298.15 K, machine-learned potential, ±0.6 kcal/mol):

radical,anion,electron affinity (kcal/mol)
[NH]C(=O)c1cccc(C(=O)NCC(F)(F)F)c1,[NH-]C(=O)c1cccc(C(=O)NCC(F)(F)F)c1,79.5
NC(=O)c1cccc(C(=O)[N]CC(F)(F)F)c1,NC(=O)c1cccc(C(=O)[N-]CC(F)(F)F)c1,85.9
CN(C)N1CC(Cc2ccccc2)[CH]C1=O,CN(C)N1CC(Cc2ccccc2)[CH-]C1=O,40.2